## Calculated conformers of CO[C@@H]1N[C@@]2(C(=O)O)CCO[C@@H]2N1C(N)=O (gas phase, atoms numbered as in the SMILES, hydrogens last, machine-learned potential, ±0.4 kJ/mol)

conformer: shape | ΔE (kJ/mol)
- 1: C1-O2-C3-N4 -175°; N4-C5-C6-O7 52°; C5-C6-O8-H22 1°; C12-N13-C14-N15 -29°; N13-C14-N15-H28 -168°; hydrogen bond O8-H···O11 1.84 Å; hydrogen bond N15-H···O11 2.29 Å | 0.00
- 2: C1-O2-C3-N4 -180°; N4-C5-C6-O7 -129°; C5-C6-O8-H22 -180°; C12-N13-C14-N15 -28°; N13-C14-N15-H28 -20°; hydrogen bond N15-H···O11 2.23 Å | 5.59
- 3: C1-O2-C3-N4 -66°; N4-C5-C6-O7 44°; C5-C6-O8-H22 6°; C12-N13-C14-N15 171°; N13-C14-N15-H28 26°; hydrogen bond O8-H···O11 1.78 Å | 6.31
- 4: C1-O2-C3-N4 -178°; N4-C5-C6-O7 61°; C5-C6-O8-H22 179°; C12-N13-C14-N15 -29°; N13-C14-N15-H28 -167°; hydrogen bond N15-H···O11 2.24 Å | 7.11